One bond to hydrogen stretched or pressed: calculated positions (Å) and forces (eV/Å, ±0.009); atoms in the order of the SMILES, hydrogens last

| molecule | bond | relaxed length (Å) | length (Å) | force on H, away from its neighbour (eV/Å) | energy above the relaxed shape (eV) |
| --- | --- | --- | --- | --- | --- |
| N#CC[C@@H]1C=CC1 | C4–H10 | 1.091 | 0.960 | 6.334 | 0.364 |

# N#CC[C@@H]1C=CC1

atom x y z Fx Fy Fz
N1 0.091 3.361 -0.247 0.011 0.015 0.003
C2 -0.410 2.321 -0.187 -0.014 -0.022 -0.003
C3 -1.003 0.985 -0.124 -0.030 -0.031 0.117
C4 -0.006 -0.086 -0.553 -1.957 -1.039 5.643
C5 -0.427 -1.519 -0.298 -0.033 -0.045 0.068
C6 0.574 -1.761 0.558 0.018 -0.011 0.017
C7 1.154 -0.365 0.455 -0.023 -0.028 0.069
H8 -1.888 0.968 -0.760 0.000 0.003 -0.012
H9 -1.330 0.796 0.899 -0.014 0.022 -0.006
H10 0.299 0.089 -1.446 2.035 1.141 -5.889
H11 -1.239 -2.117 -0.690 0.008 0.005 0.009
H12 0.880 -2.633 1.115 0.004 -0.010 -0.003
H13 2.156 -0.293 0.034 -0.011 0.002 -0.004
H14 1.106 0.234 1.364 0.005 -0.005 -0.008